Electron affinities of radicals, computed (gas phase, 298.15 K, from a machine-learned potential, ±0.6 kcal/mol)

radical: anion, electron affinity (kcal/mol)
C=CC(OCC=CC[O])P(C)C: C=CC(OCC=CC[O-])P(C)C, 48.5
C=C[C](OCC=CCOC)C(=O)OC: C=C[C-](OCC=CCOC)C(=O)OC, 43.6
C=CC(OCC=CN(C)C)c1ccc([NH])cc1: C=CC(OCC=CN(C)C)c1ccc([NH-])cc1, 42.2
C=CC(OCC=C[NH])C(=C)C: C=CC(OCC=C[NH-])C(=C)C, 38.6
C=C[C](OCC=CNC(C)=O)C(C)=O: C=C[C-](OCC=CNC(C)=O)C(C)=O, 55.8
C=CC(OCC=C[N]C(C)=O)C(C)=O: C=CC(OCC=C[N-]C(C)=O)C(C)=O, 68.5
[CH2]C(=O)NC=CCOC(C=C)C(C)=O: C=CC(OCC=CNC([CH2-])=O)C(C)=O, 47.3
[CH2]C(=O)C(C=C)OCC=CNC(C)=O: C=CC(OCC=CNC(C)=O)C([CH2-])=O, 66.9